## Conformers, calculated (gas phase, atoms numbered as in the SMILES, hydrogens last, from a machine-learned potential, ±0.1 kcal/mol)

### C#CC[C@H]1CC[C@H](C2CC2)C1

conformer: shape, ΔE (kcal/mol)
- 1: C2-C3-C4-C5 64°; C6-C7-C8-C9 156°, 0.00
- 2: C2-C3-C4-C5 180°; C6-C7-C8-C9 154°, 0.01
- 3: C2-C3-C4-C5 -59°; C6-C7-C8-C9 155°, 0.05
- 4: C2-C3-C4-C5 -176°; C6-C7-C8-C9 158°, 0.19
- 5: C2-C3-C4-C5 64°; C6-C7-C8-C9 158°, 0.28

### C#CC[C@H]1CC[C@H](C=O)C1

- 1: C2-C3-C4-C5 -60°; C6-C7-C8-O9 -119°, 0.00
- 2: C2-C3-C4-C5 -180°; C6-C7-C8-O9 -4°, 0.02
- 3: C2-C3-C4-C5 63°; C6-C7-C8-O9 -121°, 0.23
- 4: C2-C3-C4-C5 -63°; C6-C7-C8-O9 120°, 0.36
- 5: C2-C3-C4-C5 -179°; C6-C7-C8-O9 116°, 0.69

### C#CC[C@H]1CC[C@H](CCO)C1

- 1: C2-C3-C4-C5 -64°; C6-C7-C8-C9 178°; C7-C8-C9-O10 -177°; C8-C9-O10-H25 -61°, 0.00
- 2: C2-C3-C4-C5 -61°; C6-C7-C8-C9 61°; C7-C8-C9-O10 61°; C8-C9-O10-H25 178°, 0.00
- 3: C2-C3-C4-C5 -63°; C6-C7-C8-C9 178°; C7-C8-C9-O10 -60°; C8-C9-O10-H25 -63°, 0.02
- 4: C2-C3-C4-C5 61°; C6-C7-C8-C9 179°; C7-C8-C9-O10 -61°; C8-C9-O10-H25 -180°, 0.03
- 5: C2-C3-C4-C5 63°; C6-C7-C8-C9 61°; C7-C8-C9-O10 61°; C8-C9-O10-H25 180°, 0.10

### C#CC[C@H]1CC[C@@H](CCO)C1

- 1: C2-C3-C4-C5 -60°; C6-C7-C8-C9 -62°; C7-C8-C9-O10 -60°; C8-C9-O10-H25 -179°, 0.00
- 2: C2-C3-C4-C5 -60°; C6-C7-C8-C9 -63°; C7-C8-C9-O10 -59°; C8-C9-O10-H25 -62°, 0.17
- 3: C2-C3-C4-C5 178°; C6-C7-C8-C9 -62°; C7-C8-C9-O10 -59°; C8-C9-O10-H25 -63°, 0.27
- 4: C2-C3-C4-C5 -60°; C6-C7-C8-C9 178°; C7-C8-C9-O10 62°; C8-C9-O10-H25 -63°, 0.34
- 5: C2-C3-C4-C5 -60°; C6-C7-C8-C9 -64°; C7-C8-C9-O10 -176°; C8-C9-O10-H25 -61°, 0.43

### C#CC[C@H]1CC[C@@H](CCl)C1

- 1: C2-C3-C4-C5 -179°; C6-C7-C8-Cl9 57°, 0.00
- 2: C2-C3-C4-C5 -59°; C6-C7-C8-Cl9 -178°, 0.03
- 3: C2-C3-C4-C5 63°; C6-C7-C8-Cl9 57°, 0.08
- 4: C2-C3-C4-C5 -60°; C6-C7-C8-Cl9 -65°, 0.12
- 5: C2-C3-C4-C5 179°; C6-C7-C8-Cl9 -63°, 0.28

### C#CC[C@H]1CC[C@@H](Cc2ccccc2)C1

- 1: C2-C3-C4-C5 -59°; C6-C7-C8-C9 -179°; C7-C8-C9-C10 -99°, 0.00
- 2: C2-C3-C4-C5 -60°; C6-C7-C8-C9 -64°; C7-C8-C9-C10 -79°, 0.17
- 3: C2-C3-C4-C5 62°; C6-C7-C8-C9 -177°; C7-C8-C9-C10 -100°, 0.33
- 4: C2-C3-C4-C5 179°; C6-C7-C8-C9 -177°; C7-C8-C9-C10 -98°, 0.34
- 5: C2-C3-C4-C5 179°; C6-C7-C8-C9 -64°; C7-C8-C9-C10 100°, 0.38